**Bond dissociation enthalpy by substituent, calculated (isolated molecules, 298.15 K, ±0.5 kcal/mol)**

substituent: molecule, product, bond dissociation enthalpy (kcal/mol)
- tert-butyl: CC(=O)C(O)C(C)(C)C, [CH2]C(=O)C(O)C(C)(C)C + [H], 95.3
- nitro: CC(=O)C(O)[N+](=O)[O-], [CH2]C(=O)C(O)[N+](=O)[O-] + [H], 95.7
- amino: CC(=O)C(N)O, [CH2]C(=O)C(N)O + [H], 95.8
- carboxymethyl: CC(=O)C(O)CC(=O)O, [CH2]C(=O)C(O)CC(=O)O + [H], 95.9
- carbamoyl: CC(=O)C(O)C(N)=O, [CH2]C(=O)C(O)C(N)=O + [H], 95.9
- fluoromethyl: CC(=O)C(O)CF, [CH2]C(=O)C(O)CF + [H], 95.9
- benzyl: CC(=O)C(O)Cc1ccccc1, [CH2]C(=O)C(O)Cc1ccccc1 + [H], 95.9
- methylsulfonyl: CC(=O)C(O)S(C)(=O)=O, [CH2]C(=O)C(O)S(C)(=O)=O + [H], 95.9
- dimethylamino: CC(=O)C(O)N(C)C, [CH2]C(=O)C(O)N(C)C + [H], 95.9
- 2-oxopropyl: CC(=O)CC(O)C(C)=O, [CH2]C(=O)C(O)CC(C)=O + [H], 95.9
- carboxy: CC(=O)C(O)C(=O)O, [CH2]C(=O)C(O)C(=O)O + [H], 96.0
- acetamido: CC(=O)NC(O)C(C)=O, [CH2]C(=O)C(O)NC(C)=O + [H], 96.1
- trifluoromethyl: CC(=O)C(O)C(F)(F)F, [CH2]C(=O)C(O)C(F)(F)F + [H], 96.1
- trifluoromethoxy: CC(=O)C(O)OC(F)(F)F, [CH2]C(=O)C(O)OC(F)(F)F + [H], 96.1
- acetoxy: CC(=O)OC(O)C(C)=O, [CH2]C(=O)C(O)OC(C)=O + [H], 96.1
- phenoxy: CC(=O)C(O)Oc1ccccc1, [CH2]C(=O)C(O)Oc1ccccc1 + [H], 96.1
- methoxy: COC(O)C(C)=O, [CH2]C(=O)C(O)OC + [H], 96.2
- bromo: CC(=O)C(O)Br, [CH2]C(=O)C(O)Br + [H], 96.2
- chloro: CC(=O)C(O)Cl, [CH2]C(=O)C(O)Cl + [H], 96.2
- hydroxy: CC(=O)C(O)O, [CH2]C(=O)C(O)O + [H], 96.2
- 2-furyl: CC(=O)C(O)c1ccco1, [CH2]C(=O)C(O)c1ccco1 + [H], 96.3
- dihydroxyboryl: CC(=O)C(O)B(O)O, [CH2]C(=O)C(O)B(O)O + [H], 96.3
- propynyl: CC#CC(O)C(C)=O, [CH2]C(=O)C(O)C#CC + [H], 96.4
- methyl: CC(=O)C(C)O, [CH2]C(=O)C(C)O + [H], 96.4
- H: CC(=O)CO, [CH2]C(=O)CO + [H], 96.4
- cyclobutyl: CC(=O)C(O)C1CCC1, [CH2]C(=O)C(O)C1CCC1 + [H], 96.4
- cyano: CC(=O)C(O)C#N, [CH2]C(=O)C(O)C#N + [H], 96.4
- 4-methoxyphenyl: COc1ccc(C(O)C(C)=O)cc1, [CH2]C(=O)C(O)c1ccc(OC)cc1 + [H], 96.5
- isopropyl: CC(=O)C(O)C(C)C, [CH2]C(=O)C(O)C(C)C + [H], 96.5
- 4-methylphenyl: CC(=O)C(O)c1ccc(C)cc1, [CH2]C(=O)C(O)c1ccc(C)cc1 + [H], 96.5
- phenyl: CC(=O)C(O)c1ccccc1, [CH2]C(=O)C(O)c1ccccc1 + [H], 96.5
- 4-nitrophenyl: CC(=O)C(O)c1ccc([N+](=O)[O-])cc1, [CH2]C(=O)C(O)c1ccc([N+](=O)[O-])cc1 + [H], 96.5
- 4-cyanophenyl: CC(=O)C(O)c1ccc(C#N)cc1, [CH2]C(=O)C(O)c1ccc(C#N)cc1 + [H], 96.5
- cyclopropyl: CC(=O)C(O)C1CC1, [CH2]C(=O)C(O)C1CC1 + [H], 96.5
- 4-pyridyl: CC(=O)C(O)c1ccncc1, [CH2]C(=O)C(O)c1ccncc1 + [H], 96.5
- 4-fluorophenyl: CC(=O)C(O)c1ccc(F)cc1, [CH2]C(=O)C(O)c1ccc(F)cc1 + [H], 96.5
- 4-(trifluoromethyl)phenyl: CC(=O)C(O)c1ccc(C(F)(F)F)cc1, [CH2]C(=O)C(O)c1ccc(C(F)(F)F)cc1 + [H], 96.6
- hydroxymethyl: CC(=O)C(O)CO, [CH2]C(=O)C(O)CO + [H], 97.0
- aminomethyl: CC(=O)C(O)CN, [CH2]C(=O)C(O)CN + [H], 97.2
- 2-hydroxyethyl: CC(=O)C(O)CCO, [CH2]C(=O)C(O)CCO + [H], 97.2